Calculated acidities (gas phase, 298.15 K, ±2 kJ/mol)

CC(=O)ON1CCC(C2CC2)C1:

ion formed: atom, deprotonation enthalpy (kJ/mol)
[CH2-]C(=O)ON1CCC(C2CC2)C1: C, 1553

CC(=O)ON1CCC(CO)C1:

[CH2-]C(=O)ON1CCC(CO)C1: C, 1529
CC(=O)ON1CCC(C[O-])C1: O, 1533